# Computed geometry (gas phase, Å, at the energy minimum)

## CCCC(=O)OC(=O)CCCO, C8H14O4

26
CCCC(=O)OC(=O)CCCO
C -0.87 -2.85 0.63
C -0.46 -2.34 2.01
C 0.86 -1.58 1.97
C 0.81 -0.39 1.06
O 1.55 -0.19 0.12
O -0.17 0.47 1.41
C -0.33 1.60 0.56
O -0.08 2.67 1.00
C -0.94 1.28 -0.77
C -0.56 2.29 -1.84
C 0.93 2.28 -2.15
O 1.38 1.01 -2.57
H -0.10 -3.49 0.21
H -1.04 -2.02 -0.06
H -1.79 -3.42 0.69
H -0.35 -3.18 2.70
H -1.24 -1.70 2.42
H 1.67 -2.21 1.63
H 1.11 -1.21 2.97
H -2.02 1.27 -0.61
H -0.65 0.27 -1.07
H -1.11 2.05 -2.75
H -0.86 3.29 -1.53
H 1.14 2.98 -2.96
H 1.49 2.62 -1.28
H 1.60 0.50 -1.78

Rotational constants (GHz): 1.454, 0.559, 0.505

## CCCC(=O)OC(=O)COC(C)=O, C8H12O5

25
CCCC(=O)OC(=O)COC(C)=O
C -0.38 -1.41 -2.79
C -0.11 -1.69 -1.31
C -1.42 -1.91 -0.55
C -1.22 -2.25 0.90
O -1.68 -3.18 1.47
O -0.30 -1.44 1.60
C -0.36 -0.09 1.51
O -1.28 0.53 1.06
C 0.89 0.50 2.12
O 0.92 1.90 1.93
C 1.15 2.27 0.65
C 1.07 3.76 0.50
O 1.37 1.48 -0.23
H -0.92 -2.24 -3.25
H 0.55 -1.26 -3.33
H -0.99 -0.52 -2.90
H 0.52 -2.58 -1.21
H 0.44 -0.85 -0.89
H -2.03 -1.00 -0.60
H -1.99 -2.73 -0.98
H 0.87 0.34 3.20
H 1.76 0.01 1.69
H 1.75 4.24 1.20
H 1.32 4.03 -0.52
H 0.06 4.08 0.74

Rotational constants (GHz): 1.203, 0.508, 0.395

## CCCC(=O)OC(=O)Cc1ccc([N+](=O)[O-])cc1, C12H13NO5

31
CCCC(=O)OC(=O)Cc1ccc([N+](=O)[O-])cc1
C 2.58 0.72 -1.04
C 2.28 -0.13 -2.27
C 1.06 -1.01 -2.09
C -0.24 -0.24 -2.10
O -0.38 0.93 -2.31
O -1.29 -1.09 -1.87
C -2.55 -0.59 -1.58
O -3.50 -1.14 -2.06
C -2.62 0.53 -0.57
C -1.68 0.34 0.59
C -0.70 1.29 0.87
C 0.16 1.12 1.94
C 0.03 -0.02 2.72
N 0.95 -0.22 3.85
O 0.80 -1.22 4.53
O 1.81 0.63 4.04
C -0.93 -0.98 2.47
C -1.79 -0.79 1.40
H 1.76 1.41 -0.84
H 2.73 0.10 -0.16
H 3.48 1.32 -1.19
H 2.14 0.51 -3.14
H 3.13 -0.77 -2.49
H 0.98 -1.75 -2.89
H 1.10 -1.57 -1.16
H -2.40 1.46 -1.09
H -3.66 0.56 -0.24
H -0.61 2.17 0.24
H 0.93 1.84 2.18
H -1.00 -1.85 3.10
H -2.55 -1.53 1.18

Rotational constants (GHz): 0.595, 0.289, 0.225

## CCCC(=O)OC(C)=O, C6H10O3

19
CCCC(=O)OC(C)=O
C 0.27 1.14 -2.27
C 0.15 2.01 -1.03
C 0.68 1.32 0.21
C -0.19 0.19 0.67
O -1.30 -0.05 0.29
O 0.45 -0.53 1.65
C -0.07 -1.74 2.13
C -0.69 -2.66 1.12
O 0.09 -1.98 3.28
H -0.10 1.67 -3.16
H -0.32 0.23 -2.16
H 1.30 0.86 -2.46
H -0.89 2.30 -0.87
H 0.72 2.94 -1.18
H 0.75 2.01 1.06
H 1.69 0.94 0.06
H -1.73 -2.39 0.98
H -0.20 -2.59 0.16
H -0.62 -3.67 1.52

Rotational constants (GHz): 3.913, 0.833, 0.757

## CN(C)CC(=O)OC(=O)CC(C)(C)C, C10H19NO3

33
CN(C)CC(=O)OC(=O)CC(C)(C)C
C -0.92 2.73 0.58
N -1.40 1.43 0.15
C -2.38 0.90 1.08
C -1.97 1.51 -1.18
C -2.04 0.16 -1.85
O -2.98 -0.24 -2.47
O -0.96 -0.70 -1.67
C 0.33 -0.22 -1.70
O 0.62 0.87 -2.10
C 1.30 -1.28 -1.25
C 1.56 -1.31 0.27
C 0.31 -1.75 1.03
C 2.00 0.07 0.76
C 2.68 -2.32 0.51
H -1.72 3.48 0.64
H -0.47 2.63 1.57
H -0.15 3.08 -0.11
H -2.72 -0.08 0.75
H -3.25 1.56 1.19
H -1.91 0.78 2.06
H -1.34 2.14 -1.81
H -2.99 1.91 -1.20
H 2.24 -1.06 -1.76
H 0.93 -2.25 -1.57
H -0.50 -1.03 0.89
H 0.53 -1.82 2.10
H -0.03 -2.72 0.69
H 2.26 0.02 1.82
H 2.88 0.42 0.22
H 1.21 0.80 0.63
H 2.39 -3.31 0.15
H 2.89 -2.40 1.58
H 3.60 -2.02 0.00

Rotational constants (GHz): 0.958, 0.501, 0.432

## CN(C)CC(=O)OC(=O)CN, C6H12N2O3

23
CN(C)CC(=O)OC(=O)CN
C 1.69 -0.43 1.40
N 0.74 0.40 0.70
C 1.36 1.62 0.20
C -0.40 0.72 1.55
C -1.58 1.21 0.74
O -2.35 2.05 1.10
O -1.70 0.67 -0.53
C -1.37 -0.65 -0.72
O -1.53 -1.49 0.12
C -0.87 -0.87 -2.12
N -0.58 -2.24 -2.47
H 2.52 -0.67 0.73
H 2.11 0.06 2.29
H 1.21 -1.36 1.70
H 0.63 2.21 -0.36
H 2.18 1.36 -0.47
H 1.76 2.24 1.01
H -0.18 1.49 2.29
H -0.71 -0.19 2.07
H -1.61 -0.45 -2.81
H 0.03 -0.26 -2.23
H -1.42 -2.80 -2.38
H 0.08 -2.62 -1.81

Rotational constants (GHz): 1.340, 0.909, 0.683